**Geometry and vibrations (computed, isolated molecules, Å, at the energy minimum)**

O=C[C@]1(NC(F)F)C[C@@H]2CSCC[C@]2(C(F)F)CN1CF, C12H17F5N2OS:

Vibrational wavenumbers, cm⁻¹: 41, 42, 62, 66, 73, 80, 95, 107, 139, 159, 166, 191, 204, 232, 261, 270, 290, 311, 349, 360, 364, 387, 408, 425, 454, 473, 514, 538, 544, 564, 596, 606, 642, 656, 671, 676, 731, 759, 813, 814, 838, 874, 921, 937, 943, 950, 977, 982, 1010, 1030, 1046, 1069, 1089, 1102, 1119, 1128, 1138, 1160, 1163, 1180, 1190, 1201, 1207, 1239, 1242, 1268, 1277, 1287, 1301, 1328, 1337, 1354, 1358, 1374, 1386, 1389, 1394, 1397, 1407, 1418, 1422, 1429, 1439, 1487, 1490, 1496, 1498, 1509, 1521, 1527, 1774, 3012, 3027, 3043, 3046, 3058, 3062, 3077, 3093, 3096, 3103, 3106, 3108, 3125, 3126, 3130, 3183, 3547
Zero-point energy: 788 kJ/mol
Entropy at 298.15 K (vibrations below 60 cm^-1 counted as 60): 610.2 J/(mol K)
Rotational constants (GHz): 0.396, 0.204, 0.189

38
O=C[C@]1(NC(F)F)C[C@@H]2CSCC[C@]2(C(F)F)CN1CF C12H17F5N2OS
C 0.239 0.832 -1.108
H -1.144 3.009 -1.161
H -1.473 3.134 0.605
C 2.055 -1.298 0.357
H -1.275 -0.981 1.225
S 2.892 -2.517 -0.698
C 0.173 -0.691 -1.215
F -3.362 1.843 2.823
H 0.971 -3.266 -1.956
H 1.944 -0.415 -2.421
F 0.413 3.478 0.019
C -0.272 0.894 1.304
F -2.719 -0.215 2.972
C 0.544 -1.314 0.147
C 1.744 -2.516 -2.104
H 1.860 1.599 1.049
F -1.354 -2.425 -1.754
H -0.095 1.273 -2.047
N -1.238 1.413 2.247
C 1.134 -1.142 -2.336
O 1.299 1.613 2.976
H 0.132 -0.992 2.249
H 1.287 1.125 -0.984
H 2.294 -1.573 1.384
H 0.243 -2.365 0.140
H -2.894 0.737 1.226
F -1.622 -0.502 -2.751
C -2.548 0.935 2.238
H 2.480 -0.312 0.171
N -0.610 1.374 -0.044
H -1.991 -0.786 -0.829
C 1.086 1.421 1.806
H 0.600 -1.134 -3.287
C -0.795 2.772 -0.159
H 2.340 -2.811 -2.965
H -0.844 1.531 3.172
C -1.255 -1.079 -1.574
C -0.239 -0.649 1.282

O=C[C@]1(NC(F)F)C[C@@H]2CSCC[C@@]2(C(F)F)CN1CF, C12H17F5N2OS:

Vibrational wavenumbers, cm⁻¹: 30, 37, 56, 63, 75, 90, 107, 123, 151, 165, 179, 199, 221, 231, 253, 279, 300, 321, 324, 344, 360, 379, 404, 436, 453, 466, 490, 504, 549, 569, 577, 602, 639, 681, 686, 702, 737, 758, 773, 794, 817, 891, 911, 927, 947, 966, 978, 995, 1017, 1038, 1054, 1076, 1090, 1099, 1116, 1120, 1144, 1149, 1161, 1166, 1184, 1196, 1212, 1231, 1241, 1256, 1273, 1292, 1314, 1321, 1352, 1356, 1374, 1376, 1386, 1391, 1398, 1407, 1412, 1414, 1420, 1434, 1447, 1477, 1482, 1487, 1496, 1505, 1529, 1536, 1791, 2950, 3024, 3034, 3036, 3038, 3060, 3074, 3087, 3089, 3096, 3101, 3123, 3128, 3133, 3205, 3207, 3540
Zero-point energy: 788 kJ/mol
Entropy at 298.15 K (vibrations below 60 cm^-1 counted as 60): 606.2 J/(mol K)
Rotational constants (GHz): 0.453, 0.196, 0.174

38
O=C[C@]1(NC(F)F)C[C@@H]2CSCC[C@@]2(C(F)F)CN1CF C12H17F5N2OS
H 1.981 -0.953 0.886
H -0.149 -0.440 2.906
H 2.930 -1.272 -1.106
C 0.433 0.455 2.672
C -0.316 -0.494 -1.520
H -0.249 -3.342 -1.351
C -0.935 0.815 0.575
H 1.445 0.295 3.047
H 0.322 -1.547 0.935
H 1.927 -1.467 -2.577
H -1.178 -0.290 -3.544
S -1.903 1.938 2.906
H -1.513 -0.056 0.896
H -1.153 2.966 0.861
N 0.973 -0.718 -0.904
C 0.479 0.584 1.145
C -0.191 1.639 3.402
C -1.661 2.040 1.120
C 1.490 1.636 0.698
F 1.797 -2.908 -1.172
C -0.908 0.815 -0.951
H -0.321 1.652 -1.334
H -2.667 2.078 0.699
H 1.656 1.636 -0.376
H -1.924 0.940 -1.335
F 1.131 2.899 1.064
O 0.778 0.190 -3.589
C -1.109 -2.834 -1.767
H -2.248 -1.237 -1.436
C 1.951 -1.537 -1.498
F -0.938 -2.821 -3.136
C -0.209 -0.198 -3.023
F -2.232 -3.544 -1.538
F 2.695 1.394 1.291
H -0.240 1.427 4.469
N -1.304 -1.543 -1.237
H 0.393 2.546 3.267
C 0.964 -0.746 0.556

COc1ccc([C@H]2O[C@H]2C(=O)O)cc1, C10H10O4:

Vibrational wavenumbers, cm⁻¹: 27, 50, 71, 98, 138, 157, 234, 257, 285, 292, 362, 419, 452, 486, 499, 524, 582, 640, 644, 674, 707, 744, 786, 822, 830, 843, 878, 915, 950, 962, 981, 1031, 1071, 1079, 1128, 1133, 1183, 1196, 1213, 1214, 1250, 1283, 1290, 1338, 1340, 1353, 1413, 1439, 1456, 1481, 1508, 1518, 1562, 1627, 1666, 1845, 3025, 3095, 3136, 3163, 3182, 3185, 3186, 3209, 3226, 3690
Zero-point energy: 491 kJ/mol
Entropy at 298.15 K (vibrations below 60 cm^-1 counted as 60): 464.1 J/(mol K)
Rotational constants (GHz): 1.433, 0.401, 0.354

24
COc1ccc([C@H]2O[C@H]2C(=O)O)cc1 C10H10O4
C 1.004 -0.338 -1.679
O -0.947 -1.466 2.526
C -0.981 -0.211 2.980
C 1.333 0.438 -0.572
O 1.903 -0.812 -2.577
H -2.602 1.888 0.705
C 3.266 -0.512 -2.339
H 0.587 1.446 1.163
H 3.596 -0.918 -1.382
C -1.002 0.521 0.062
H 2.355 0.708 -0.361
H -1.676 -1.563 1.895
C 0.324 0.861 0.292
H -0.560 -1.286 -2.785
H 3.442 0.564 -2.358
H -2.350 -0.528 -1.243
C -2.082 0.638 2.410
C -2.076 0.981 0.980
H -2.542 1.311 3.121
O -2.966 -0.024 1.503
H 3.820 -0.984 -3.143
C -1.321 -0.252 -1.058
O -0.197 0.218 3.780
C -0.330 -0.681 -1.920

C[C@H](C[C@](O)(Oc1ccccc1)C(=O)O)c1nonc1Cl, C13H13ClN2O5:

Vibrational wavenumbers, cm⁻¹: 25, 33, 51, 60, 81, 94, 98, 145, 159, 185, 202, 223, 236, 253, 262, 273, 325, 332, 346, 388, 416, 431, 466, 490, 498, 519, 549, 589, 617, 619, 621, 654, 663, 687, 701, 748, 764, 777, 802, 825, 836, 908, 911, 931, 937, 949, 981, 1000, 1016, 1028, 1033, 1050, 1055, 1106, 1110, 1142, 1161, 1172, 1178, 1196, 1202, 1228, 1242, 1252, 1318, 1327, 1351, 1361, 1373, 1386, 1419, 1433, 1446, 1470, 1476, 1493, 1507, 1512, 1532, 1598, 1641, 1650, 1816, 3050, 3055, 3070, 3112, 3129, 3137, 3187, 3194, 3203, 3214, 3241, 3639, 3714
Zero-point energy: 669 kJ/mol
Entropy at 298.15 K (vibrations below 60 cm^-1 counted as 60): 587.5 J/(mol K)
Rotational constants (GHz): 0.407, 0.256, 0.198

34
C[C@H](C[C@](O)(Oc1ccccc1)C(=O)O)c1nonc1Cl C13H13ClN2O5
O 0.311 2.538 -0.560
O -0.424 0.489 0.192
H 0.556 2.805 -1.457
C 0.860 0.637 -1.891
H 4.088 -1.342 1.612
H 0.527 -1.154 -1.280
C 0.775 -1.400 2.456
C 1.396 -1.334 1.173
H 3.469 0.086 2.448
N -0.106 -2.356 2.477
H -1.444 1.669 -2.086
C 0.604 1.183 -0.465
C 1.845 1.017 0.419
H -4.529 -1.242 0.458
H 2.624 1.645 -0.014
O 1.152 1.396 -2.778
C -3.855 -0.611 -0.102
H 1.575 1.451 1.383
H 4.428 0.271 0.979
H -3.717 1.286 -2.899
C 3.675 -0.345 1.470
C -4.280 -0.002 -1.281
H -2.216 -0.886 1.269
C -1.688 0.395 -0.359
H 2.686 -0.803 -0.366
O 0.795 -0.673 -2.081
C -2.563 -0.416 0.359
H -5.285 -0.156 -1.643
C -3.399 0.805 -1.985
C -2.098 1.018 -1.531
N 0.856 -2.266 0.441
Cl 1.039 -0.409 3.805
O -0.071 -2.903 1.228
C 2.413 -0.395 0.608